# Computed geometry and vibrations of C=C[C@@](C)(Cl)c1nccc(C(F)(F)F)n1, C9H8ClF3N2 (isolated molecules, Å, at the energy minimum)

Vibrational wavenumbers, cm⁻¹: 20, 27, 78, 110, 118, 126, 218, 241, 269, 287, 319, 322, 337, 340, 387, 417, 456, 482, 536, 584, 598, 617, 676, 702, 739, 788, 824, 853, 879, 931, 950, 1009, 1010, 1019, 1030, 1103, 1112, 1134, 1170, 1208, 1216, 1236, 1256, 1315, 1332, 1371, 1415, 1430, 1452, 1482, 1497, 1501, 1620, 1632, 1687, 3060, 3141, 3162, 3168, 3184, 3199, 3239, 3252
Zero-point energy: 4.394 eV
Entropy at 298.15 K (vibrations below 60 cm^-1 counted as 60): 490.0 J/(mol K)
Rotational constants (GHz): 0.992, 0.307, 0.291

23
C=C[C@@](C)(Cl)c1nccc(C(F)(F)F)n1
C 1.496 2.686 -1.712
C 1.705 1.446 -1.277
C 0.711 0.325 -1.388
C -0.564 0.683 -2.120
Cl 1.530 -1.004 -2.329
C 0.449 -0.279 -0.018
N 1.514 -0.462 0.773
C 1.288 -1.014 1.957
C 0.014 -1.388 2.378
C -1.005 -1.137 1.483
C -2.447 -1.468 1.797
F -2.557 -2.046 2.997
F -3.198 -0.368 1.807
F -2.956 -2.303 0.896
N -0.806 -0.585 0.288
H 2.258 3.441 -1.589
H 0.578 2.986 -2.195
H 2.634 1.180 -0.792
H -0.319 1.056 -3.112
H -1.201 -0.190 -2.212
H -1.109 1.446 -1.567
H 2.149 -1.163 2.594
H -0.163 -1.840 3.341